# Computed deprotonation enthalpies (isolated molecules, 298.15 K, from a machine-learned potential, ±2 kJ/mol)

## O=CCCC(=O)c1ccccc1

| ion formed | atom | deprotonation enthalpy (kJ/mol) |
| --- | --- | --- |
| O=C[CH-]CC(=O)c1ccccc1 | C | 1465 |
| O=CC[CH-]C(=O)c1ccccc1 | C | 1469 |

## O=CCCC(=O)c1ccco1

| ion formed | atom | deprotonation enthalpy (kJ/mol) |
| --- | --- | --- |
| O=CC[CH-]C(=O)c1ccco1 | C | 1469 |
| O=C[CH-]CC(=O)c1ccco1 | C | 1494 |

## O=CCCC(=O)c1cccs1

| ion formed | atom | deprotonation enthalpy (kJ/mol) |
| --- | --- | --- |
| O=C[CH-]CC(=O)c1cccs1 | C | 1460 |
| O=CC[CH-]C(=O)c1cccs1 | C | 1464 |